Bond strengths, computed (gas phase, 298.15 K, ±0.5 kcal/mol)

O=C(O)CNS(=O)(=O)C[N+](=O)[O-]:

bond,radicals formed,bond dissociation enthalpy (kcal/mol)
C-O,O=[C]CNS(=O)(=O)C[N+](=O)[O-] + hydroxyl radical ([OH]),110.7
C-C,O=[C]O + [CH2]NS(=O)(=O)C[N+](=O)[O-],87.8
C-N,[CH2]C(=O)O + [NH]S(=O)(=O)C[N+](=O)[O-],89.0
N-S,[NH]CC(=O)O + O=[N+]([O-])C[S](=O)=O,78.3
C-S,O=C(O)CN[S](=O)=O + [CH2][N+](=O)[O-],67.9
O-H,[O]C(=O)CNS(=O)(=O)C[N+](=O)[O-] + hydrogen atom ([H]),112.7
C-H,O=C(O)[CH]NS(=O)(=O)C[N+](=O)[O-] + hydrogen atom ([H]),88.9
N-H,O=C(O)C[N]S(=O)(=O)C[N+](=O)[O-] + hydrogen atom ([H]),109.6
C-H,O=C(O)CNS(=O)(=O)[CH][N+](=O)[O-] + hydrogen atom ([H]),100.4
C-N,[CH2]S(=O)(=O)NCC(=O)O + O=[N+][O-],56.3

O=C(O)CS(=O)(=O)NCBr:

bond,radicals formed,bond dissociation enthalpy (kcal/mol)
C-O,O=[C]CS(=O)(=O)NCBr + hydroxyl radical ([OH]),110.2
C-C,O=[C]O + [CH2]S(=O)(=O)NCBr,92.7
C-S,[CH2]C(=O)O + O=[S](=O)NCBr,69.6
N-S,O=C(O)C[S](=O)=O + [NH]CBr,78.5
C-N,[NH]S(=O)(=O)CC(=O)O + [CH2]Br,93.2
C-Br,[CH2]NS(=O)(=O)CC(=O)O + bromine atom ([Br]),67.5
O-H,[O]C(=O)CS(=O)(=O)NCBr + hydrogen atom ([H]),112.5
C-H,O=C(O)[CH]S(=O)(=O)NCBr + hydrogen atom ([H]),98.7
N-H,O=C(O)CS(=O)(=O)[N]CBr + hydrogen atom ([H]),109.4
C-H,O=C(O)CS(=O)(=O)N[CH]Br + hydrogen atom ([H]),99.2

O=C(O)CS(=O)(=O)NCC1CC1:

bond,radicals formed,bond dissociation enthalpy (kcal/mol)
C-O,O=[C]CS(=O)(=O)NCC1CC1 + hydroxyl radical ([OH]),110.3
C-C,O=[C]O + [CH2]S(=O)(=O)NCC1CC1,92.7
C-S,[CH2]C(=O)O + O=[S](=O)NCC1CC1,68.1
N-S,O=C(O)C[S](=O)=O + [NH]CC1CC1,78.5
C-N,[NH]S(=O)(=O)CC(=O)O + [CH2]C1CC1,90.5
C-C,[CH2]NS(=O)(=O)CC(=O)O + [CH]1CC1,95.2
O-H,[O]C(=O)CS(=O)(=O)NCC1CC1 + hydrogen atom ([H]),111.5
C-H,O=C(O)[CH]S(=O)(=O)NCC1CC1 + hydrogen atom ([H]),98.6
N-H,O=C(O)CS(=O)(=O)[N]CC1CC1 + hydrogen atom ([H]),104.4
C-H,O=C(O)CS(=O)(=O)N[CH]C1CC1 + hydrogen atom ([H]),93.8
C-H,O=C(O)CS(=O)(=O)NC[C]1CC1 + hydrogen atom ([H]),106.9
C-H,O=C(O)CS(=O)(=O)NCC1[CH]C1 + hydrogen atom ([H]),109.3

O=C(O)CS(=O)(=O)NCO:

bond,radicals formed,bond dissociation enthalpy (kcal/mol)
C-O,O=[C]CS(=O)(=O)NCO + hydroxyl radical ([OH]),110.3
C-C,O=[C]O + [CH2]S(=O)(=O)NCO,91.9
C-S,[CH2]C(=O)O + O=[S](=O)NCO,69.7
N-S,O=C(O)C[S](=O)=O + [NH]CO,79.0
C-N,[NH]S(=O)(=O)CC(=O)O + [CH2]O,94.5
C-O,[CH2]NS(=O)(=O)CC(=O)O + hydroxyl radical ([OH]),95.0
O-H,[O]C(=O)CS(=O)(=O)NCO + hydrogen atom ([H]),112.0
C-H,O=C(O)[CH]S(=O)(=O)NCO + hydrogen atom ([H]),98.9
N-H,O=C(O)CS(=O)(=O)[N]CO + hydrogen atom ([H]),108.1
C-H,O=C(O)CS(=O)(=O)N[CH]O + hydrogen atom ([H]),95.4
O-H,[O]CNS(=O)(=O)CC(=O)O + hydrogen atom ([H]),106.8

O=C(O)CS(=O)(=O)NCS:

bond,radicals formed,bond dissociation enthalpy (kcal/mol)
C-O,O=[C]CS(=O)(=O)NCS + hydroxyl radical ([OH]),108.7
C-C,O=[C]O + [CH2]S(=O)(=O)NCS,90.9
C-S,[CH2]C(=O)O + O=[S](=O)NCS,67.7
N-S,O=C(O)C[S](=O)=O + [NH]CS,75.5
C-N,[NH]S(=O)(=O)CC(=O)O + [CH2]S,84.6
C-S,[CH2]NS(=O)(=O)CC(=O)O + sulfanyl radical ([SH]),68.8
O-H,[O]C(=O)CS(=O)(=O)NCS + hydrogen atom ([H]),110.7
C-H,O=C(O)[CH]S(=O)(=O)NCS + hydrogen atom ([H]),98.4
N-H,O=C(O)CS(=O)(=O)[N]CS + hydrogen atom ([H]),102.4
C-H,O=C(O)CS(=O)(=O)N[CH]S + hydrogen atom ([H]),90.9
S-H,O=C(O)CS(=O)(=O)NC[S] + hydrogen atom ([H]),86.0

O=CCNS(=O)(=O)CC(F)(F)F:

bond,radicals formed,bond dissociation enthalpy (kcal/mol)
C-C,formyl radical ([CH]=O) + [CH2]NS(=O)(=O)CC(F)(F)F,78.5
C-N,[CH2]C=O + [NH]S(=O)(=O)CC(F)(F)F,83.3
N-S,[NH]CC=O + O=[S](=O)CC(F)(F)F,76.5
C-S,O=CCN[S](=O)=O + [CH2]C(F)(F)F,71.0
C-C,[CH2]S(=O)(=O)NCC=O + F[C](F)F,96.6
C-F,O=CCNS(=O)(=O)C[C](F)F + fluorine atom ([F]),124.8
C-H,O=[C]CNS(=O)(=O)CC(F)(F)F + hydrogen atom ([H]),90.8
C-H,O=C[CH]NS(=O)(=O)CC(F)(F)F + hydrogen atom ([H]),82.5
N-H,O=CC[N]S(=O)(=O)CC(F)(F)F + hydrogen atom ([H]),105.7
C-H,O=CCNS(=O)(=O)[CH]C(F)(F)F + hydrogen atom ([H]),103.2

O=CCNS(=O)(=O)CC1CC1:

bond,radicals formed,bond dissociation enthalpy (kcal/mol)
C-C,formyl radical ([CH]=O) + [CH2]NS(=O)(=O)CC1CC1,79.4
C-N,[CH2]C=O + [NH]S(=O)(=O)CC1CC1,81.5
N-S,[NH]CC=O + O=[S](=O)CC1CC1,74.6
C-S,O=CCN[S](=O)=O + [CH2]C1CC1,73.0
C-C,[CH2]S(=O)(=O)NCC=O + [CH]1CC1,102.0
C-H,O=[C]CNS(=O)(=O)CC1CC1 + hydrogen atom ([H]),91.1
C-H,O=C[CH]NS(=O)(=O)CC1CC1 + hydrogen atom ([H]),80.3
N-H,O=CC[N]S(=O)(=O)CC1CC1 + hydrogen atom ([H]),103.5
C-H,O=CCNS(=O)(=O)[CH]C1CC1 + hydrogen atom ([H]),96.7
C-H,O=CCNS(=O)(=O)C[C]1CC1 + hydrogen atom ([H]),108.2
C-H,O=CCNS(=O)(=O)CC1[CH]C1 + hydrogen atom ([H]),109.0

O=CCNS(=O)(=O)CC=O:

bond,radicals formed,bond dissociation enthalpy (kcal/mol)
C-C,formyl radical ([CH]=O) + [CH2]NS(=O)(=O)CC=O,79.2
C-N,[CH2]C=O + [NH]S(=O)(=O)CC=O,83.2
N-S,[NH]CC=O + O=CC[S](=O)=O,76.8
C-S,O=CCN[S](=O)=O + [CH2]C=O,65.6
C-C,[CH2]S(=O)(=O)NCC=O + formyl radical ([CH]=O),83.6
C-H,O=[C]CNS(=O)(=O)CC=O + hydrogen atom ([H]),90.4
C-H,O=C[CH]NS(=O)(=O)CC=O + hydrogen atom ([H]),83.0
N-H,O=CC[N]S(=O)(=O)CC=O + hydrogen atom ([H]),105.6
C-H,O=C[CH]S(=O)(=O)NCC=O + hydrogen atom ([H]),95.7
C-H,O=[C]CS(=O)(=O)NCC=O + hydrogen atom ([H]),90.2